Calculated conformers (isolated molecules, atoms numbered as in the SMILES, hydrogens last, machine-learned potential, ±0.004 eV)

C#C/C=C(/c1ccc(OC)cc1)C1CC1:

conformer: shape | relative energy (eV)
1: C3-C4-C5-C6 153°; C7-C8-O9-C10 1°; C3-C4-C13-C14 59° | 0.000
2: C3-C4-C5-C6 139°; C7-C8-O9-C10 0°; C3-C4-C13-C14 -39° | 0.043
3: C3-C4-C5-C6 91°; C7-C8-O9-C10 -1°; C3-C4-C13-C14 -36° | 0.145

ClC[C@@H]1C=N1:

1: Cl1-C2-C3-C4 -90° | 0.000
2: Cl1-C2-C3-C4 143° | 0.024